Calculated electron affinities of radicals (isolated molecules, 298.15 K, ±0.5 kcal/mol)

radical,anion,electron affinity (kcal/mol)
CCOC1C[C]1C=O,CCOC1C[C-]1C=O,47.7